# Acidities (calculated, gas phase, 298.15 K, ±2 kJ/mol)

## C=CC1CCCC(CO)C1

ion formed,atom,deprotonation enthalpy (kJ/mol)
C=CC1CCCC(C[O-])C1,O,1561

## Nc1ccc(C(C=O)C=C[N+](=O)[O-])cc1

ion formed,atom,deprotonation enthalpy (kJ/mol)
Nc1ccc([C-](C=O)C=C[N+](=O)[O-])cc1,C,1351
[NH-]c1ccc(C(C=O)C=C[N+](=O)[O-])cc1,N,1474